Computed reaction energies (isolated molecules, 298.15 K, ±0.5 to 1 kcal/mol)

reaction: heat of reaction (kcal/mol); ΔG (kcal/mol); log10 K
methoxymethylcyclobutane, COCC1CCC1 + methane, C ⇌ methylcyclobutane, CC1CCC1 + dimethyl ether, COC: 5.6; 4.1; -3.0
COCC1CCC1[SiH3] + chlorine, ClCl ⇌ COCC1CCC1([SiH3])Cl + hydrogen chloride, Cl: -32.9; -32.4; 23.8
dimethylphosphinocyclobutane, CP(C)C1CCC1 + hydrogen, [H][H] ⇌ CCC(C)P(C)C: -34.2; -26.8; 19.6
CP(C)C1CCC1C(F)F + hydrogen, [H][H] ⇌ CCC(CC(F)F)P(C)C: -30.7; -23.1; 16.9
CP(C)C1CCC1CCl + methane, C ⇌ CC1CCC1P(C)C + chloromethane, CCl: 4.9; 3.4; -2.5
CS(=O)(=O)C1CCC1F + chlorine, ClCl ⇌ CS(=O)(=O)C1(Cl)CCC1F + hydrogen chloride, Cl: -26.1; -25.2; 18.4
CS(=O)(=O)C1CCC1c1ccccc1 + hydrogen, [H][H] ⇌ CC(c1ccccc1)C(C)S(C)(=O)=O: -31.9; -23.5; 17.2
methylsulfinylcyclobutane, CS(=O)C1CCC1 + hydrogen, [H][H] ⇌ CCCCS(C)=O: -32.6; -25.9; 19.0
CS(=O)C1CCC1C(N)=O + water, O ⇌ CS(=O)C1CCC1C(=O)O + ammonia, N: 3.3; 3.8; -2.8
CS(=O)C1CCC1c1ccc([N+](=O)[O-])cc1 + nitric acid, O[N+](=O)[O-] ⇌ CS(=O)C1CCC1c1ccc([N+](=O)[O-])cc1[N+](=O)[O-] + water, O: -24.7; -22.5; 16.5
CS(=O)C1CCC1c1ccncc1 + nitric acid, O[N+](=O)[O-] ⇌ CS(=O)C1CCC1c1ccnc([N+](=O)[O-])c1 + water, O: -28.9; -27.3; 20.0
CSC1CCC1C1CC1 + hydrogen, [H][H] ⇌ CCC(CSC)C1CC1: -31.0; -23.7; 17.4